Geometry and vibrations (calculated, gas phase, Å, at the energy minimum):

NC(=O)OC(=O)[C@@H]1CCS[C@H]2CCSC[C@@H]21, C10H15NO3S2

Vibrational wavenumbers, cm⁻¹: 14, 22, 59, 86, 98, 130, 169, 186, 217, 256, 276, 302, 318, 335, 357, 376, 381, 408, 436, 458, 484, 548, 600, 656, 694, 703, 754, 770, 772, 780, 796, 807, 850, 882, 888, 905, 946, 956, 992, 1017, 1052, 1063, 1078, 1100, 1124, 1135, 1164, 1173, 1188, 1202, 1220, 1242, 1259, 1278, 1297, 1322, 1329, 1334, 1340, 1344, 1376, 1386, 1397, 1427, 1463, 1473, 1474, 1484, 1486, 1599, 1779, 1867, 3020, 3030, 3031, 3034, 3040, 3048, 3071, 3082, 3083, 3086, 3096, 3111, 3130, 3563, 3730
Zero-point energy: 660 kJ/mol
Entropy at 298.15 K (vibrations below 60 cm^-1 counted as 60): 523.5 J/(mol K)
Rotational constants (GHz): 0.572, 0.324, 0.238

31
NC(=O)OC(=O)[C@@H]1CCS[C@H]2CCSC[C@@H]21
H -0.083 2.056 1.494
C -0.673 0.049 0.933
N 3.329 1.331 -1.993
H 0.554 -2.191 2.163
H -0.305 1.839 -0.239
C 1.565 0.051 -0.216
O 2.435 1.033 0.142
H 1.252 0.064 1.855
H -1.113 -0.185 1.906
H -3.507 -0.770 -0.898
H -4.181 1.560 -0.393
O 1.421 -0.368 -1.339
C 0.948 -1.942 1.177
S -2.352 2.273 0.904
S -1.547 -2.456 0.128
O 3.888 2.669 -0.242
H 2.708 0.607 -2.309
H 0.330 -3.839 0.369
C -1.511 -0.661 -0.133
C 3.280 1.759 -0.722
H 2.012 -2.196 1.178
H 3.894 1.871 -2.621
H -2.702 1.556 -1.353
C -0.703 1.567 0.743
C 0.799 -0.426 0.994
H -3.421 -0.458 0.835
C -2.970 -0.209 -0.129
C 0.227 -2.780 0.134
H 0.631 -2.610 -0.861
C -3.129 1.280 -0.387
H -1.079 -0.472 -1.119

NC(=O)OC(=O)[C@@H]1CCS[C@H]2CCSC[C@H]21, C10H15NO3S2

Vibrational wavenumbers, cm⁻¹: 19, 28, 64, 93, 103, 112, 165, 181, 218, 244, 256, 300, 330, 358, 364, 381, 404, 442, 453, 477, 550, 577, 626, 642, 671, 691, 704, 726, 771, 781, 792, 810, 851, 863, 887, 931, 944, 957, 959, 1010, 1025, 1049, 1083, 1106, 1139, 1143, 1165, 1172, 1189, 1196, 1198, 1245, 1262, 1285, 1302, 1313, 1326, 1333, 1339, 1365, 1375, 1388, 1395, 1399, 1464, 1473, 1476, 1479, 1492, 1599, 1784, 1865, 3024, 3030, 3031, 3042, 3051, 3055, 3064, 3071, 3082, 3107, 3110, 3114, 3115, 3565, 3730
Zero-point energy: 660 kJ/mol
Entropy at 298.15 K (vibrations below 60 cm^-1 counted as 60): 521.7 J/(mol K)
Rotational constants (GHz): 0.901, 0.237, 0.223

31
NC(=O)OC(=O)[C@@H]1CCS[C@H]2CCSC[C@H]21
H -1.125 2.526 -0.005
C -0.032 0.808 0.748
H -2.267 -0.903 -1.337
C 1.635 3.344 0.436
H 2.408 4.025 0.788
H 1.247 3.733 -0.506
S 0.675 1.304 -1.912
C -0.451 -0.088 -2.152
H -1.898 -0.227 0.986
C -1.035 -0.271 0.312
C -0.465 -1.659 0.524
H 0.108 -5.424 0.609
C 1.169 0.913 -0.205
H 0.121 -1.019 -2.127
H 0.687 -3.788 0.903
N 0.001 -4.430 0.545
C -1.205 -3.989 0.155
H 3.020 1.966 -0.457
H 0.373 0.507 1.718
H -0.857 0.022 -3.156
C -0.742 2.144 0.941
C 2.198 1.942 0.262
H -2.113 0.842 -1.177
O -1.370 -2.591 0.125
H 1.660 -0.059 -0.241
C -1.565 -0.098 -1.119
H 2.603 1.603 1.219
O -2.139 -4.650 -0.191
H -1.582 2.027 1.627
O 0.613 -1.904 1.004
S 0.328 3.395 1.681

NC(=O)OC(=O)NC(=O)n1cnnn1, C4H4N6O4

Vibrational wavenumbers, cm⁻¹: 26, 45, 58, 80, 88, 130, 182, 198, 274, 321, 344, 387, 450, 519, 571, 639, 645, 670, 719, 720, 753, 766, 786, 838, 897, 938, 964, 1004, 1029, 1090, 1147, 1168, 1191, 1231, 1255, 1326, 1341, 1446, 1504, 1549, 1610, 1806, 1882, 1890, 3305, 3570, 3576, 3735
Zero-point energy: 303 kJ/mol
Entropy at 298.15 K (vibrations below 60 cm^-1 counted as 60): 471.1 J/(mol K)
Rotational constants (GHz): 1.997, 0.313, 0.270

18
NC(=O)OC(=O)NC(=O)n1cnnn1
H -1.311 3.204 -1.016
O -1.306 1.642 0.061
O -1.396 -0.629 1.720
H -0.783 -3.056 2.849
C 0.018 -3.092 2.134
O 1.114 2.850 -3.005
N 0.901 -4.040 1.974
N 0.261 -2.117 1.234
N 0.105 -0.169 0.017
C -0.454 -0.895 1.039
N -0.694 3.464 -1.766
H 0.911 -0.557 -0.452
H -0.793 4.323 -2.272
C 0.314 2.667 -2.140
C -0.367 1.065 -0.403
N 1.706 -3.630 0.945
O 0.439 1.456 -1.414
N 1.335 -2.488 0.497

NC(=O)OC(=O)Sc1nnon1, C3H2N4O4S

Vibrational wavenumbers, cm⁻¹: 29, 34, 57, 74, 100, 192, 284, 309, 343, 347, 426, 507, 562, 577, 608, 629, 662, 685, 740, 760, 818, 878, 949, 1036, 1072, 1135, 1176, 1224, 1319, 1445, 1518, 1610, 1787, 1893, 3577, 3733
Zero-point energy: 198 kJ/mol
Entropy at 298.15 K (vibrations below 60 cm^-1 counted as 60): 445.4 J/(mol K)
Rotational constants (GHz): 2.644, 0.397, 0.367

14
NC(=O)OC(=O)Sc1nnon1
C 0.012 0.478 0.210
O -1.943 -3.472 1.056
C -0.968 -1.652 1.404
N -2.158 -2.163 1.285
O 1.277 3.662 -0.409
S -0.668 0.019 1.790
N -0.554 -3.702 1.038
O 0.384 1.761 0.327
N 1.108 1.939 -1.889
H 1.555 2.468 -2.613
C 0.976 2.549 -0.704
N 0.018 -2.613 1.254
O 0.098 -0.245 -0.740
H 0.863 0.972 -2.008